# Bond lengths and angles (calculated, isolated molecules, atoms numbered as in the SMILES, hydrogens last)

## CC[C@@H]1CC[C@@H](O)C1=O

bond,length (Å)
C1-C2,1.522
C2-C3,1.523
C3-C4,1.537
C4-C5,1.536
C5-C6,1.520
C6-O7,1.399
C6-C8,1.518
C8=O9,1.208
C8-C3,1.518

angle,value (degrees)
C1-C2-C3,112.4
C2-C3-C4,116.3
C2-C3-C8,112.9
C4-C3-C8,103.4
C3-C4-C5,104.7
C4-C5-C6,102.2
C5-C6-O7,115.7
C5-C6-C8,102.4
O7-C6-C8,112.5
C6-C8-O9,123.3
C6-C8-C3,109.4
O9-C8-C3,127.2

## CC[C@@H]1CC[C@@H](OC(C)=O)C1=O

bond,length (Å)
C1-C2,1.522
C2-C3,1.519
C3-C4,1.533
C4-C5,1.535
C5-C6,1.522
C6-O7,1.425
O7-C8,1.348
C8-C9,1.497
C8=O10,1.205
C6-C11,1.535
C11=O12,1.204
C11-C3,1.518

angle,value (degrees)
C1-C2-C3,112.6
C2-C3-C4,116.5
C2-C3-C11,113.2
C4-C3-C11,103.5
C3-C4-C5,104.6
C4-C5-C6,102.5
C5-C6-O7,116.9
C5-C6-C11,105.0
O7-C6-C11,113.7
C6-O7-C8,115.4
O7-C8-C9,111.0
O7-C8-O10,123.2
C9-C8-O10,125.9
C6-C11-O12,124.4

## CC[C@@H]1CC[C@H](OC(C)=O)C1=O

bond,length (Å)
C1-C2,1.520
C2-C3,1.536
C3-C4,1.536
C4-C5,1.537
C5-C6,1.521
C6-O7,1.424
O7-C8,1.347
C8-C9,1.497
C8=O10,1.205
C6-C11,1.536
C11=O12,1.205
C11-C3,1.521

angle,value (degrees)
C1-C2-C3,113.8
C2-C3-C4,111.8
C2-C3-C11,111.4
C4-C3-C11,103.3
C3-C4-C5,105.0
C4-C5-C6,101.9
C5-C6-O7,117.5
C5-C6-C11,105.0
O7-C6-C11,114.1
C6-O7-C8,116.0
O7-C8-C9,110.9
O7-C8-O10,123.3
C9-C8-O10,125.8
C6-C11-O12,124.0

## CC[C@@H]1CC[C@H](OC(F)(F)F)C1=O

bond,length (Å)
C1-C2,1.522
C2-C3,1.520
C3-C4,1.531
C4-C5,1.534
C5-C6,1.518
C6-O7,1.444
O7-C8,1.339
C8-F9,1.341
C8-F10,1.319
C8-F11,1.335
C6-C12,1.542
C12=O13,1.202
C12-C3,1.522

angle,value (degrees)
C1-C2-C3,112.4
C2-C3-C4,116.7
C2-C3-C12,112.6
C4-C3-C12,103.6
C3-C4-C5,104.1
C4-C5-C6,104.0
C5-C6-O7,110.8
C5-C6-C12,103.9
O7-C6-C12,104.9
C6-O7-C8,115.1
O7-C8-F9,112.5
O7-C8-F10,108.3
O7-C8-F11,112.7
F9-C8-F10,108.4